Geometry (computed, isolated molecules, Å, at the energy minimum):

16
C4H9NOS
H 0.85 2.05 -0.08
O 1.75 0.75 -1.43
C 1.38 0.18 0.86
H -1.89 -2.08 -1.68
H 0.88 0.41 -1.67
C -0.96 0.43 0.90
N 0.26 -0.24 1.31
H 2.25 -0.38 1.18
C -1.60 -1.72 -0.69
H -0.90 1.52 0.96
H -2.37 -1.98 0.03
H -0.65 -2.17 -0.40
H 2.58 1.76 0.10
C 1.63 1.29 -0.13
S -1.44 0.07 -0.81
H -1.77 0.10 1.55

Structure: CSC/N=C\CO